## Bond dissociation enthalpy by substituent, computed (gas phase, 298.15 K, ±2 kJ/mol)

substituent	molecule	product	bond dissociation enthalpy (kJ/mol)
formyl	O=CC(C=O)Cc1ccco1	O=[C]C(C=O)Cc1ccco1 + [H]	372
allyl	C=CCC(C=O)Cc1ccco1	C=CCC([C]=O)Cc1ccco1 + [H]	373
H	O=CCCc1ccco1	O=[C]CCc1ccco1 + [H]	374
silyl	O=CC([SiH3])Cc1ccco1	O=[C]C([SiH3])Cc1ccco1 + [H]	374
isopropyl	CC(C)C(C=O)Cc1ccco1	CC(C)C([C]=O)Cc1ccco1 + [H]	374
2-oxopropyl	CC(=O)CC(C=O)Cc1ccco1	CC(=O)CC([C]=O)Cc1ccco1 + [H]	377
2-furyl	O=CC(Cc1ccco1)c1ccco1	O=[C]C(Cc1ccco1)c1ccco1 + [H]	378
methylthio	CSC(C=O)Cc1ccco1	CSC([C]=O)Cc1ccco1 + [H]	380